# Reaction enthalpies from bond strengths (calculated, isolated molecules, 298.15 K, bond dissociation enthalpies in kcal/mol, ±0.6 kcal/mol)

O=Cc1ccco1 + O → O=Cc1ccc(O)o1 + [H][H]
Broken: C-H in O=Cc1ccco1 119.8, O-H in O 118.6
Formed: C-O in O=Cc1ccc(O)o1 119.6, H-H in [H][H] 104.1
ΔH = 238.4 - 223.7 = 14.7 kcal/mol

O=P(O)(O)Oc1ccc(CO)o1 + ClCl → O=P(O)(O)Oc1oc(CO)cc1Cl + Cl
Broken: C-H in O=P(O)(O)Oc1ccc(CO)o1 121.9, Cl-Cl in ClCl 57.8
Formed: C-Cl in O=P(O)(O)Oc1oc(CO)cc1Cl 101.6, H-Cl in Cl 103.0
ΔH = 179.7 - 204.6 = -24.9 kcal/mol

O=[N+]([O-])Nc1ccc([N+](=O)[O-])o1 + C → CN[N+](=O)[O-] + O=[N+]([O-])c1ccco1
Broken: N-C in O=[N+]([O-])Nc1ccc([N+](=O)[O-])o1 108.1, C-H in C 104.7
Formed: N-C in CN[N+](=O)[O-] 90.0, C-H in O=[N+]([O-])c1ccco1 120.8
ΔH = 212.8 - 210.8 = 2.0 kcal/mol

O=[N+]([O-])c1ccc(-c2ccc(C(F)(F)F)o2)cc1 + O → OC(F)(F)F + O=[N+]([O-])c1ccc(-c2ccco2)cc1
Broken: C-C in O=[N+]([O-])c1ccc(-c2ccc(C(F)(F)F)o2)cc1 115.1, O-H in O 118.6
Formed: C-O in OC(F)(F)F 114.6, C-H in O=[N+]([O-])c1ccc(-c2ccco2)cc1 120.2
ΔH = 233.7 - 234.8 = -1.1 kcal/mol

O=[N+]([O-])c1ccc(-c2ccc(O)o2)cc1 + N → Nc1ccc(-c2ccc(O)o2)cc1 + O=[NH+][O-]
Broken: C-N in O=[N+]([O-])c1ccc(-c2ccc(O)o2)cc1 74.7, N-H in N 107.2
Formed: C-N in Nc1ccc(-c2ccc(O)o2)cc1 104.3, N-H in O=[NH+][O-] 70.4
ΔH = 181.9 - 174.7 = 7.2 kcal/mol

O=[N+]([O-])c1ccc(-c2ccccc2)o1 + Cl → O=[N+]([O-])c1ccc(Cl)o1 + c1ccccc1
Broken: C-C in O=[N+]([O-])c1ccc(-c2ccccc2)o1 129.4, Cl-H in Cl 103.0
Formed: C-Cl in O=[N+]([O-])c1ccc(Cl)o1 101.0, C-H in c1ccccc1 112.6
ΔH = 232.4 - 213.6 = 18.8 kcal/mol

O=[N+]([O-])c1ccc(Cc2ccccc2)o1 + C → C[N+](=O)[O-] + c1ccc(Cc2ccco2)cc1
Broken: N-C in O=[N+]([O-])c1ccc(Cc2ccccc2)o1 76.5, C-H in C 104.7
Formed: N-C in C[N+](=O)[O-] 60.5, C-H in c1ccc(Cc2ccco2)cc1 119.6
ΔH = 181.2 - 180.1 = 1.1 kcal/mol